## Isomers, computed (isolated molecules, 298.15 K)

### C4H4F5NO (±0.009 eV)

isomer,relative enthalpy (eV)
FC(F)[C@H]1N[C@@H]1OC(F)(F)F,0.000
FC(F)[C@H]1N[C@H]1OC(F)(F)F,0.129

### C11H9N3O4 (±0.03 eV)

isomer,relative enthalpy (eV)
NC(=O)n1ccnc1Oc1ccccc1C(=O)O,0.000
COC(=O)c1cc(N)c2cnc([N+](=O)[O-])cc2c1,3.128
O=C(O)Cc1cc(-c2ccc([N+](=O)[O-])cc2)n[nH]1,3.157
COC(=O)c1c([N+](=O)[O-])ccc2c(N)cncc12,3.458
O=C(Nc1ccc([N+](=O)[O-])cc1)Nc1ccco1,3.533
CC(=O)Nc1cc(-c2ccc([N+](=O)[O-])cc2)on1,4.272
COC(=O)c1ccn(/C=N\[C@]23O[C@H]2O[C@H]3C#N)c1,4.535
CC(=O)c1cc(NO)c2ccc([N+](=O)[O-])nc2c1,4.989

### C2H6NO4P (±0.016 eV)

isomer,relative enthalpy (eV)
NC(=O)CP(=O)(O)O,0.000
N/C=C\OP(=O)(O)O,0.716

### C6H14N2 (±0.008 eV)

isomer,relative enthalpy (eV)
CC[N@]1C[C@H]1N(C)C,0.000
CC[N@]1C[C@@H]1N(C)C,0.087

### C4H9FN2 (±0.007 eV)

isomer,relative enthalpy (eV)
NC[N@]1C[C@H]1CF,0.000
NC[N@]1C[C@@H]1CF,0.113

### C13H21BrN2O2 (±0.012 eV)

isomer,relative enthalpy (eV)
CCO[C@H]1CC[C@@H](Cc2noc(Br)c2N(C)C)C1,0.000
CCO[C@H]1CC[C@H](Cc2noc(Br)c2N(C)C)C1,0.072

### C4H9NO3S2 (±0.02 eV)

isomer,relative enthalpy (eV)
CS(=O)(=O)CSCC(N)=O,0.000
CS(=O)(=O)CSC(=O)CN,0.613
CC(=O)CS(=O)(=O)NCS,0.677
CSCS(=O)(=O)NCC=O,1.047
C[S@](=O)[N@@]1C[C@@H]1S(C)(=O)=O,2.422
CSC[C@H](N=O)S(C)(=O)=O,3.175
C[S@@](=O)/C(C[S@](C)=O)=N/O,3.426
COCCSSC[N+](=O)[O-],3.525

### C7H7F3 (±0.009 eV)

isomer,relative enthalpy (eV)
C#CC/C(C)=C/C(F)(F)F,0.000
C#CC/C(C)=C\C(F)(F)F,0.041